One bond to hydrogen stretched or pressed, calculated positions (bohr) and forces (hartree/bohr, ±0.00018). Atoms in the order of the SMILES, hydrogens last

| molecule | bond | relaxed length (bohr) | length (bohr) | force on H, away from its neighbour (hartree/bohr) | energy above the relaxed shape (hartree) |
| --- | --- | --- | --- | --- | --- |
| FC(F)(F)c1ccc(CCc2cccs2)cc1 | C9–H21 | 2.062 | 1.814 | 0.1231 | 0.0134 |
| COC[C@H]1N[C@@H]1C(=O)OC | C4–H16 | 2.046 | 2.659 | -0.0902 | 0.0375 |

FC(F)(F)c1ccc(CCc2cccs2)cc1

atom x y z Fx Fy Fz
F1 -6.821 -5.563 -2.927 0.0000 -0.0006 0.0001
C2 -6.261 -3.103 -2.780 0.0003 0.0004 -0.0003
F3 -8.341 -1.903 -1.994 -0.0003 0.0002 0.0002
F4 -5.821 -2.315 -5.152 0.0002 0.0001 -0.0001
C5 -4.046 -2.612 -1.086 -0.0002 -0.0004 0.0000
C6 -3.822 -0.290 0.123 0.0006 0.0004 0.0005
C7 -1.729 0.194 1.630 -0.0004 -0.0011 -0.0006
C8 0.154 -1.625 1.950 -0.0011 0.0029 -0.0009
C9 2.472 -1.058 3.486 -0.0381 0.0974 -0.0521
C10 4.628 0.013 1.849 -0.0007 0.0018 -0.0003
C11 3.926 2.431 0.569 0.0006 0.0000 -0.0004
C12 3.167 2.781 -1.874 0.0000 0.0000 0.0000
C13 2.453 5.318 -2.409 -0.0002 0.0002 -0.0005
C14 2.673 6.855 -0.352 -0.0001 0.0006 0.0002
S15 3.757 5.226 2.229 -0.0001 0.0001 0.0002
C16 -0.103 -3.940 0.718 0.0012 -0.0004 0.0009
C17 -2.186 -4.444 -0.793 -0.0007 0.0001 -0.0003
H18 -5.275 1.125 -0.106 -0.0001 0.0000 0.0000
H19 -1.548 2.004 2.562 0.0001 0.0002 0.0001
H20 2.013 0.302 4.964 -0.0006 0.0018 -0.0008
H21 3.055 -2.570 4.301 0.0399 -0.1028 0.0547
H22 6.295 0.281 3.034 -0.0001 -0.0001 -0.0001
H23 5.126 -1.363 0.397 0.0000 -0.0003 -0.0003
H24 3.096 1.261 -3.233 0.0001 -0.0001 0.0000
H25 1.808 5.968 -4.231 0.0001 -0.0001 0.0002
H26 2.286 8.848 -0.218 0.0001 -0.0003 0.0000
H27 1.340 -5.372 0.955 -0.0002 0.0001 -0.0002
H28 -2.377 -6.250 -1.724 0.0000 -0.0001 0.0000

COC[C@H]1N[C@@H]1C(=O)OC

atom x y z Fx Fy Fz
C1 -1.269 1.162 6.720 0.0000 0.0004 -0.0004
O2 -0.187 0.939 4.296 -0.0008 -0.0001 0.0002
C3 -0.231 -1.579 3.440 0.0062 0.0022 0.0023
C4 0.954 -1.670 0.878 0.0732 0.0211 -0.0077
N5 0.219 -3.807 -0.689 0.0043 0.0018 0.0026
C6 -0.633 -1.266 -1.403 0.0041 0.0029 -0.0011
C7 0.656 -0.096 -3.602 0.0004 -0.0002 0.0002
O8 2.712 -0.733 -4.361 -0.0002 -0.0003 -0.0008
O9 -0.728 1.746 -4.629 -0.0002 0.0002 -0.0003
C10 0.439 2.976 -6.741 -0.0002 0.0002 -0.0001
H11 -3.250 0.570 6.707 -0.0001 0.0000 0.0001
H12 -1.156 3.139 7.262 0.0000 -0.0004 -0.0002
H13 -0.244 0.016 8.101 0.0002 -0.0002 0.0003
H14 0.817 -2.803 4.746 -0.0003 0.0002 -0.0004
H15 -2.171 -2.296 3.328 0.0000 0.0000 -0.0015
H16 3.469 -0.822 0.709 -0.0856 -0.0279 0.0060
H17 1.689 -4.254 -1.842 -0.0006 -0.0002 0.0001
H18 -2.625 -0.882 -1.195 -0.0004 0.0004 0.0002
H19 0.811 1.617 -8.235 -0.0001 0.0000 0.0000
H20 2.206 3.848 -6.167 0.0001 0.0001 0.0002
H21 -0.903 4.392 -7.362 0.0000 -0.0001 0.0001